# Calculated geometry and vibrations of C[C@@H]([C@@H](/C=N/O)C(N)=O)[C@@H]1CNCC[C@@]1(S)Cc1cccnn1, C15H23N5O2S (gas phase, Å, at the energy minimum)

Harmonic vibrations (cm^-1): 20, 24, 36, 50, 65, 80, 95, 116, 136, 154, 164, 179, 190, 213, 230, 232, 264, 275, 295, 315, 338, 347, 367, 376, 379, 382, 383, 394, 414, 429, 454, 474, 487, 530, 564, 610, 638, 648, 653, 703, 708, 759, 769, 784, 810, 814, 835, 850, 862, 872, 908, 912, 932, 945, 957, 962, 973, 996, 999, 1012, 1034, 1038, 1047, 1070, 1070, 1083, 1098, 1112, 1122, 1132, 1151, 1158, 1173, 1182, 1194, 1207, 1231, 1248, 1261, 1265, 1269, 1290, 1296, 1306, 1328, 1346, 1352, 1354, 1374, 1383, 1397, 1419, 1428, 1431, 1434, 1445, 1471, 1481, 1484, 1496, 1502, 1510, 1520, 1532, 1601, 1629, 1638, 1698, 1759, 2646, 2990, 3013, 3015, 3036, 3052, 3062, 3083, 3087, 3089, 3096, 3111, 3114, 3127, 3128, 3149, 3191, 3200, 3215, 3430, 3490, 3688, 3842
Zero-point energy: 1006.4 kJ/mol
Entropy at 298.15 K (vibrations below 60 cm^-1 counted as 60): 651.2 J/(mol K)
Rotational constants (GHz): 0.448, 0.147, 0.126

46
C[C@@H]([C@@H](/C=N/O)C(N)=O)[C@@H]1CNCC[C@@]1(S)Cc1cccnn1 C15H23N5O2S
C 2.5019 1.1949 -1.9814
C 1.5998 1.0053 -0.7610
C 1.0496 2.3735 -0.2438
C 1.8707 2.9432 0.8821
N 2.3751 2.1777 1.7633
O 3.0284 2.9228 2.7562
C 0.9818 3.4462 -1.3322
N -0.1619 3.4432 -2.0480
O 1.8957 4.2294 -1.5239
C 0.5850 -0.1357 -1.0168
C -0.5196 0.1964 -2.0325
N -1.6088 0.9803 -1.4391
C -2.2572 0.2646 -0.3329
C -1.2460 -0.0386 0.7615
C -0.0463 -0.8281 0.2295
S 1.1589 -1.1229 1.5770
C -0.4574 -2.2635 -0.2028
C -1.2230 -3.0583 0.8160
C -0.5916 -3.8885 1.7483
C -1.3905 -4.5715 2.6346
C -2.7663 -4.3763 2.5310
N -3.3285 -3.5863 1.6227
N -2.5512 -2.9316 0.7600
H 2.9930 0.2545 -2.2301
H 1.9491 1.5337 -2.8587
H 3.2673 1.9409 -1.7761
H 2.2482 0.6377 0.0310
H 0.0351 2.2317 0.1280
H 1.9939 4.0196 0.9531
H 3.4087 2.2420 3.3154
H -0.2763 4.1372 -2.7636
H -0.8959 2.7882 -1.8036
H 1.1971 -0.9103 -1.4913
H -0.0908 0.7759 -2.8501
H -0.8981 -0.7345 -2.4702
H -2.3058 1.1304 -2.1600
H -2.7206 -0.6711 -0.6633
H -3.0478 0.8989 0.0675
H -1.7332 -0.6049 1.5542
H -0.8937 0.8896 1.2121
H 1.4533 0.1546 1.8645
H 0.4544 -2.7999 -0.4731
H -1.0815 -2.2037 -1.0913
H 0.4849 -3.9793 1.7599
H -0.9806 -5.2332 3.3833
H -3.4594 -4.8740 3.1945